# Bond lengths and angles, computed (gas phase, atoms numbered as in the SMILES, hydrogens last)

## CC[C@@H]1CC[C@@H](S)C1=O

bond: length (Å)
- C1-C2: 1.522
- C2-C3: 1.520
- C3-C4: 1.530
- C4-C5: 1.534
- C5-C6: 1.526
- C6-S7: 1.804
- C6-C8: 1.527
- C8=O9: 1.205
- C8-C3: 1.522
- C1-H10: 1.090
- C1-H11: 1.091
- C1-H12: 1.089
- C2-H13: 1.090
- C2-H14: 1.093
- C3-H15: 1.098
- C4-H16: 1.088
- C4-H17: 1.093
- C5-H18: 1.092
- C5-H19: 1.087
- C6-H20: 1.094
- S7-H21: 1.340

angle: value (degrees)
- C1-C2-C3: 112.6
- C2-C3-C4: 116.9
- C2-C3-C8: 112.9
- C4-C3-C8: 103.7
- C3-C4-C5: 104.2
- C4-C5-C6: 103.2
- C5-C6-S7: 114.2
- C5-C6-C8: 104.1
- S7-C6-C8: 113.0
- C6-C8-O9: 125.0
- C6-C8-C3: 109.0
- O9-C8-C3: 126.0

## CC[C@@H]1CC[C@H](S)C1=O

bond: length (Å)
- C1-C2: 1.522
- C2-C3: 1.521
- C3-C4: 1.530
- C4-C5: 1.535
- C5-C6: 1.527
- C6-S7: 1.822
- C6-C8: 1.524
- C8=O9: 1.207
- C8-C3: 1.523
- C1-H10: 1.091
- C1-H11: 1.089
- C1-H12: 1.090
- C2-H13: 1.090
- C2-H14: 1.093
- C3-H15: 1.098
- C4-H16: 1.088
- C4-H17: 1.091
- C5-H18: 1.092
- C5-H19: 1.089
- C6-H20: 1.086
- S7-H21: 1.339

angle: value (degrees)
- C1-C2-C3: 112.5
- C2-C3-C4: 116.6
- C2-C3-C8: 112.7
- C4-C3-C8: 104.2
- C3-C4-C5: 104.4
- C4-C5-C6: 104.3
- C5-C6-S7: 109.0
- C5-C6-C8: 104.0
- S7-C6-C8: 106.9
- C6-C8-O9: 124.8
- C6-C8-C3: 109.3
- O9-C8-C3: 125.9

## CC[C@@H]1CC[C@H](SC)C1=O

bond: length (Å)
- C1-C2: 1.522
- C2-C3: 1.522
- C3-C4: 1.531
- C4-C5: 1.537
- C5-C6: 1.526
- C6-S7: 1.819
- S7-C8: 1.800
- C6-C9: 1.519
- C9=O10: 1.209
- C9-C3: 1.524
- C1-H11: 1.089
- C1-H12: 1.090
- C1-H13: 1.091
- C2-H14: 1.090
- C2-H15: 1.093
- C3-H16: 1.097
- C4-H17: 1.088
- C4-H18: 1.091
- C5-H19: 1.092
- C5-H20: 1.089
- C6-H21: 1.088
- C8-H22: 1.087
- C8-H23: 1.087
- C8-H24: 1.088

angle: value (degrees)
- C1-C2-C3: 112.4
- C2-C3-C4: 116.1
- C2-C3-C9: 112.7
- C4-C3-C9: 104.7
- C3-C4-C5: 104.6
- C4-C5-C6: 104.1
- C5-C6-S7: 108.5
- C5-C6-C9: 103.7
- S7-C6-C9: 106.1
- C6-S7-C8: 100.3
- C6-C9-O10: 125.4
- C6-C9-C3: 109.2
- O10-C9-C3: 125.4

## CC[C@@H]1CC[C@@H]([N+](=O)[O-])C1=O

bond: length (Å)
- C1-C2: 1.522
- C2-C3: 1.520
- C3-C4: 1.529
- C4-C5: 1.535
- C5-C6: 1.520
- C6-N7: 1.488
- N7=O8: 1.219
- N7-O9: 1.222
- C6-C10: 1.544
- C10=O11: 1.200
- C10-C3: 1.518
- C1-H12: 1.090
- C1-H13: 1.090
- C1-H14: 1.088
- C2-H15: 1.093
- C2-H16: 1.090
- C3-H17: 1.098
- C4-H18: 1.093
- C4-H19: 1.087
- C5-H20: 1.089
- C5-H21: 1.087
- C6-H22: 1.088

angle: value (degrees)
- C1-C2-C3: 112.5
- C2-C3-C4: 117.1
- C2-C3-C10: 112.9
- C4-C3-C10: 103.5
- C3-C4-C5: 104.2
- C4-C5-C6: 103.1
- C5-C6-N7: 114.2
- C5-C6-C10: 104.5
- N7-C6-C10: 109.4
- C6-N7-O8: 117.7
- C6-N7-O9: 116.7
- O8-N7-O9: 125.6
- C6-C10-O11: 124.3
- C6-C10-C3: 108.4

## CC[C@@H]1CC[C@H]([SiH3])C1=O

bond: length (Å)
- C1-C2: 1.522
- C2-C3: 1.519
- C3-C4: 1.528
- C4-C5: 1.535
- C5-C6: 1.538
- C6-Si7: 1.886
- C6-C8: 1.515
- C8=O9: 1.209
- C8-C3: 1.526
- C1-H10: 1.089
- C1-H11: 1.091
- C1-H12: 1.090
- C2-H13: 1.093
- C2-H14: 1.090
- C3-H15: 1.098
- C4-H16: 1.088
- C4-H17: 1.093
- C5-H18: 1.092
- C5-H19: 1.090
- C6-H20: 1.091
- Si7-H21: 1.477
- Si7-H22: 1.478
- Si7-H23: 1.472

angle: value (degrees)
- C1-C2-C3: 112.6
- C2-C3-C4: 116.7
- C2-C3-C8: 112.9
- C4-C3-C8: 103.8
- C3-C4-C5: 104.3
- C4-C5-C6: 103.8
- C5-C6-Si7: 113.0
- C5-C6-C8: 104.5
- Si7-C6-C8: 109.4
- C6-C8-O9: 125.6
- C6-C8-C3: 109.4
- O9-C8-C3: 125.0

## CC[C@@H]1CC[C@H](c2ccc(C#N)cc2)C1=O

bond: length (Å)
- C1-C2: 1.524
- C2-C3: 1.525
- C3-C4: 1.529
- C4-C5: 1.535
- C5-C6: 1.529
- C6-C7: 1.514
- C7:C8: 1.399
- C8:C9: 1.385
- C9:C10: 1.397
- C10-C11: 1.434
- C11#N12: 1.158
- C10:C13: 1.393
- C13:C14: 1.389
- C6-C15: 1.540
- C15=O16: 1.205
- C15-C3: 1.523
- C14:C7: 1.394
- C1-H17: 1.089
- C1-H18: 1.089
- C1-H19: 1.090
- C2-H20: 1.090
- C2-H21: 1.091
- C3-H22: 1.097
- C4-H23: 1.088
- C4-H24: 1.091
- C5-H25: 1.091
- C5-H26: 1.088
- C6-H27: 1.090
- C8-H28: 1.081
- C9-H29: 1.080
- C13-H30: 1.080
- C14-H31: 1.080

angle: value (degrees)
- C1-C2-C3: 113.9
- C2-C3-C4: 118.0
- C2-C3-C15: 112.7
- C4-C3-C15: 104.0
- C3-C4-C5: 103.9
- C4-C5-C6: 104.8
- C5-C6-C7: 116.2
- C5-C6-C15: 103.0
- C7-C6-C15: 108.3
- C6-C7-C8: 118.3
- C6-C7-C14: 123.0
- C8-C7-C14: 118.7
- C7-C8-C9: 121.0
- C8-C9-C10: 119.7